**Calculated proton affinities (gas phase, 298.15 K, from a machine-learned potential, ±0.6 kcal/mol)**

C=CCOc1cccc(C(=O)OC)c1:

| ion formed | atom | proton affinity (kcal/mol) |
| --- | --- | --- |
| C=CCOc1cccc(C(=[OH+])OC)c1 | O | 205.1 |
| C=CC[OH+]c1cccc(C(=O)OC)c1 | O | 191.9 |

C=CCOc1cccc(C(C)C)c1:

| ion formed | atom | proton affinity (kcal/mol) |
| --- | --- | --- |
| C=CC[OH+]c1cccc(C(C)C)c1 | O | 195.6 |

C=CCOc1cccc(C(F)(F)F)c1:

| ion formed | atom | proton affinity (kcal/mol) |
| --- | --- | --- |
| C=CC[OH+]c1cccc(C(F)(F)F)c1 | O | 186.5 |

C=CCOc1cccc(C(N)=O)c1:

| ion formed | atom | proton affinity (kcal/mol) |
| --- | --- | --- |
| C=CCOc1cccc(C(N)=[OH+])c1 | O | 215.5 |
| C=CC[OH+]c1cccc(C(N)=O)c1 | O | 191.9 |

C=CCOc1cccc(C)c1:

| ion formed | atom | proton affinity (kcal/mol) |
| --- | --- | --- |
| C=CC[OH+]c1cccc(C)c1 | O | 194.8 |

C=CCOc1cccc(C2CC2)c1:

| ion formed | atom | proton affinity (kcal/mol) |
| --- | --- | --- |
| C=CC[OH+]c1cccc(C2CC2)c1 | O | 194.2 |

C=CCOc1cccc(CO)c1:

| ion formed | atom | proton affinity (kcal/mol) |
| --- | --- | --- |
| C=CC[OH+]c1cccc(CO)c1 | O | 196.1 |
| C=CCOc1cccc(C[OH2+])c1 | O | 193.3 |

C=CCOc1cccc(N)c1:

| ion formed | atom | proton affinity (kcal/mol) |
| --- | --- | --- |
| C=CCOc1cccc([NH3+])c1 | N | 213.2 |
| C=CC[OH+]c1cccc(N)c1 | O | 196.6 |